# Calculated reaction enthalpies from bond strengths (isolated molecules, 298.15 K, bond dissociation enthalpies in kJ/mol, ±1.9 kJ/mol)

O=CC(=O)CCO + hydrogen bromide (Br) → O=CC(=O)CBr + methanol (CO)
Broken: C-C in O=CC(=O)CCO 339.2, Br-H in hydrogen bromide (Br) 364.7
Formed: C-Br in O=CC(=O)CBr 250.1, C-H in methanol (CO) 401.6
ΔH = 703.9 - 651.7 = 52.2 kJ/mol